## Geometry and vibrations (calculated, gas phase, Å, at the energy minimum)

### C1CC[C@H]2NC[C@H]3CCC[C@H]3[C@H]2NC1, C12H22N2

Vibrational wavenumbers, cm⁻¹: 88, 112, 130, 154, 211, 232, 268, 301, 330, 331, 369, 386, 414, 451, 494, 519, 586, 639, 667, 727, 748, 751, 768, 812, 842, 874, 886, 900, 907, 919, 937, 948, 982, 1003, 1006, 1031, 1046, 1059, 1070, 1077, 1105, 1119, 1158, 1164, 1170, 1183, 1205, 1216, 1230, 1245, 1252, 1272, 1273, 1286, 1297, 1310, 1319, 1322, 1334, 1347, 1352, 1359, 1377, 1380, 1389, 1399, 1401, 1412, 1420, 1424, 1480, 1491, 1495, 1497, 1499, 1501, 1504, 1506, 1513, 1526, 2886, 2922, 2924, 2948, 3010, 3022, 3025, 3026, 3039, 3045, 3053, 3060, 3066, 3068, 3069, 3074, 3078, 3078, 3097, 3113, 3533, 3582
Zero-point energy: 881.8 kJ/mol
Entropy at 298.15 K (vibrations below 60 cm^-1 counted as 60): 440.6 J/(mol K)
Rotational constants (GHz): 1.160, 0.593, 0.456

36
C12H22N2
C -3.146 0.451 0.492
C -3.022 -0.562 -0.646
C -1.932 -0.195 -1.653
C -0.507 -0.621 -1.300
N 0.413 0.266 -1.999
C 1.790 -0.186 -1.930
C 2.250 -0.176 -0.484
C 2.386 1.197 0.171
C 2.414 0.891 1.682
C 1.783 -0.519 1.844
C 1.282 -0.916 0.448
C -0.208 -0.591 0.202
N -0.690 0.650 0.807
C -1.979 0.481 1.468
H -3.256 1.444 0.050
H -4.055 0.249 1.062
H -2.860 -1.569 -0.248
H -3.978 -0.596 -1.170
H -1.922 0.891 -1.770
H -2.175 -0.620 -2.630
H -0.360 -1.670 -1.617
H 0.119 0.372 -2.960
H 2.410 0.481 -2.530
H 1.913 -1.205 -2.330
H 3.216 -0.689 -0.426
H 3.276 1.731 -0.162
H 1.514 1.796 -0.091
H 3.438 0.887 2.055
H 1.881 1.650 2.255
H 2.543 -1.229 2.167
H 0.989 -0.546 2.591
H 1.376 -1.993 0.292
H -0.762 -1.427 0.654
H -0.026 0.996 1.481
H -2.119 1.317 2.155
H -1.998 -0.443 2.070

### C1CC[C@H]2NC[C@@H]3CCC[C@H]3[C@H]2NC1, C12H22N2

Vibrational wavenumbers, cm⁻¹: 63, 81, 120, 125, 188, 244, 259, 294, 300, 336, 368, 384, 396, 458, 496, 512, 574, 618, 642, 718, 739, 767, 794, 819, 828, 871, 874, 893, 913, 925, 952, 972, 986, 998, 1019, 1033, 1044, 1060, 1089, 1103, 1117, 1126, 1145, 1154, 1168, 1184, 1192, 1220, 1230, 1240, 1259, 1264, 1267, 1282, 1300, 1316, 1318, 1320, 1326, 1333, 1345, 1360, 1373, 1381, 1390, 1394, 1399, 1400, 1415, 1425, 1478, 1485, 1492, 1494, 1497, 1503, 1503, 1506, 1507, 1522, 2915, 2932, 2974, 3010, 3019, 3021, 3022, 3026, 3033, 3041, 3053, 3055, 3064, 3067, 3069, 3071, 3075, 3086, 3098, 3115, 3506, 3526
Zero-point energy: 880.8 kJ/mol
Entropy at 298.15 K (vibrations below 60 cm^-1 counted as 60): 451.0 J/(mol K)
Rotational constants (GHz): 1.315, 0.502, 0.404

36
C12H22N2
C 2.444 1.078 -2.108
C 3.093 0.618 -0.802
C 2.370 1.137 0.442
C 1.115 0.374 0.882
N 0.183 1.344 1.464
C -0.991 0.740 2.095
C -1.756 0.006 1.016
C -2.963 -0.834 1.412
C -3.137 -1.818 0.228
C -1.801 -1.783 -0.560
C -0.849 -1.023 0.355
C 0.396 -0.379 -0.248
N 0.079 0.461 -1.396
C 1.096 0.440 -2.439
H 2.321 2.164 -2.057
H 3.123 0.882 -2.943
H 4.115 1.000 -0.781
H 3.178 -0.472 -0.776
H 2.078 2.174 0.251
H 3.064 1.163 1.284
H 1.405 -0.387 1.626
H 0.678 1.928 2.125
H -0.720 0.026 2.889
H -1.586 1.535 2.546
H -2.055 0.732 0.251
H -3.857 -0.241 1.599
H -2.734 -1.382 2.329
H -3.967 -1.514 -0.409
H -3.363 -2.821 0.586
H -1.911 -1.220 -1.487
H -1.439 -2.779 -0.813
H -0.507 -1.701 1.150
H 1.057 -1.175 -0.601
H -0.096 1.407 -1.078
H 0.685 0.929 -3.324
H 1.250 -0.608 -2.709

### C1CC[C@H]2[C@H]3CCCCN[C@H]3CN[C@H]2CC1, C14H26N2

Vibrational wavenumbers, cm⁻¹: 45, 94, 106, 162, 184, 213, 240, 253, 281, 292, 316, 336, 348, 365, 392, 401, 424, 471, 501, 513, 535, 572, 605, 657, 706, 770, 794, 803, 814, 829, 836, 850, 879, 893, 920, 955, 957, 963, 978, 1004, 1004, 1013, 1041, 1052, 1087, 1090, 1106, 1116, 1126, 1132, 1147, 1159, 1175, 1191, 1204, 1218, 1232, 1245, 1251, 1258, 1272, 1288, 1299, 1310, 1323, 1325, 1343, 1348, 1352, 1364, 1370, 1379, 1381, 1385, 1389, 1393, 1398, 1399, 1401, 1407, 1418, 1431, 1481, 1486, 1490, 1492, 1494, 1497, 1498, 1506, 1506, 1507, 1511, 1522, 2971, 2976, 2995, 3006, 3008, 3013, 3015, 3015, 3021, 3029, 3029, 3032, 3035, 3047, 3056, 3060, 3065, 3065, 3067, 3072, 3074, 3085, 3090, 3098, 3506, 3514
Zero-point energy: 1034.9 kJ/mol
Entropy at 298.15 K (vibrations below 60 cm^-1 counted as 60): 481.5 J/(mol K)
Rotational constants (GHz): 0.945, 0.368, 0.314

42
C14H26N2
C 0.790 -0.028 -3.550
C 0.063 1.243 -3.104
C -0.722 1.078 -1.801
C 0.076 1.158 -0.489
C -0.636 0.405 0.661
C -0.955 -1.083 0.445
C -2.296 -1.476 1.066
C -2.318 -1.510 2.591
C -1.763 -0.269 3.290
N -0.325 -0.086 3.142
C 0.149 0.632 1.966
C 1.617 0.269 1.764
N 2.268 0.978 0.675
C 1.574 0.836 -0.611
C 1.903 -0.509 -1.270
C 2.061 -0.382 -2.783
H 0.085 -0.862 -3.482
H 1.049 0.067 -4.607
H -0.648 1.512 -3.888
H 0.765 2.079 -3.035
H -1.503 1.839 -1.755
H -1.248 0.124 -1.866
H 0.059 2.211 -0.178
H -1.604 0.910 0.763
H -0.161 -1.713 0.856
H -0.998 -1.314 -0.619
H -3.054 -0.771 0.711
H -2.592 -2.460 0.695
H -1.736 -2.370 2.940
H -3.344 -1.678 2.928
H -1.988 -0.347 4.356
H -2.265 0.633 2.935
H 0.134 -0.986 3.201
H 0.103 1.706 2.186
H 1.698 -0.805 1.567
H 2.164 0.463 2.688
H 2.306 1.962 0.911
H 2.018 1.605 -1.248
H 1.151 -1.265 -1.040
H 2.847 -0.855 -0.845
H 2.822 0.378 -2.985
H 2.451 -1.321 -3.181

### C1CC[C@H]2[C@H]3CCCCN[C@@H]3CN[C@@H]2CC1, C14H26N2

Vibrational wavenumbers, cm⁻¹: 57, 89, 110, 135, 176, 188, 221, 240, 281, 286, 295, 305, 349, 372, 400, 409, 422, 446, 494, 510, 535, 570, 588, 660, 747, 749, 770, 792, 810, 838, 864, 866, 877, 911, 925, 961, 964, 997, 1001, 1014, 1029, 1048, 1060, 1069, 1075, 1090, 1104, 1118, 1137, 1151, 1154, 1172, 1178, 1200, 1213, 1217, 1221, 1236, 1246, 1278, 1280, 1288, 1303, 1310, 1313, 1326, 1335, 1345, 1355, 1361, 1363, 1378, 1379, 1387, 1388, 1392, 1396, 1403, 1407, 1408, 1417, 1437, 1482, 1486, 1487, 1489, 1492, 1496, 1500, 1501, 1505, 1511, 1514, 1516, 2897, 2918, 2951, 2967, 3009, 3010, 3015, 3018, 3021, 3024, 3026, 3030, 3039, 3042, 3056, 3059, 3060, 3063, 3065, 3069, 3072, 3076, 3082, 3090, 3523, 3533
Zero-point energy: 1034.1 kJ/mol
Entropy at 298.15 K (vibrations below 60 cm^-1 counted as 60): 486.7 J/(mol K)
Rotational constants (GHz): 1.025, 0.339, 0.289

42
C14H26N2
C -1.776 0.647 -3.221
C -2.389 0.194 -1.894
C -1.575 0.532 -0.640
C -0.053 0.410 -0.775
C 0.672 0.479 0.592
C 0.104 1.579 1.492
C 0.947 1.848 2.739
C 0.584 0.971 3.937
C 0.301 -0.482 3.565
N 1.226 -0.982 2.551
C 0.694 -0.925 1.191
C 1.563 -1.829 0.305
N 1.659 -1.295 -1.048
C 0.366 -0.854 -1.557
C 0.503 -0.574 -3.050
C -0.806 -0.378 -3.807
H -1.283 1.616 -3.104
H -2.579 0.798 -3.945
H -3.377 0.642 -1.777
H -2.557 -0.884 -1.950
H -1.807 1.557 -0.344
H -1.924 -0.105 0.177
H 0.301 1.271 -1.351
H 1.714 0.745 0.395
H 0.056 2.491 0.890
H -0.926 1.357 1.784
H 0.840 2.893 3.035
H 1.998 1.699 2.489
H 1.401 1.007 4.660
H -0.300 1.374 4.437
H -0.736 -0.580 3.218
H 0.389 -1.101 4.459
H 1.456 -1.946 2.755
H -0.341 -1.305 1.183
H 1.150 -2.848 0.327
H 2.566 -1.859 0.735
H 2.052 -1.993 -1.665
H -0.400 -1.636 -1.411
H 1.140 0.307 -3.163
H 1.041 -1.406 -3.514
H -0.563 -0.098 -4.835
H -1.330 -1.337 -3.866

### C1CC[C@H]2NCC[C@]23NC[C@H]3C1, C10H18N2

Vibrational wavenumbers, cm⁻¹: 117, 147, 214, 222, 242, 303, 308, 334, 358, 418, 478, 488, 532, 562, 573, 677, 715, 784, 801, 839, 854, 890, 906, 913, 941, 952, 966, 987, 1001, 1025, 1039, 1054, 1062, 1106, 1119, 1133, 1138, 1162, 1175, 1191, 1207, 1219, 1231, 1247, 1268, 1281, 1297, 1301, 1320, 1337, 1354, 1358, 1371, 1375, 1388, 1397, 1399, 1428, 1444, 1481, 1484, 1493, 1503, 1509, 1523, 1529, 2954, 3013, 3014, 3014, 3028, 3030, 3037, 3046, 3062, 3062, 3070, 3074, 3081, 3089, 3101, 3116, 3483, 3559
Zero-point energy: 725.6 kJ/mol
Entropy at 298.15 K (vibrations below 60 cm^-1 counted as 60): 400.3 J/(mol K)
Rotational constants (GHz): 1.205, 1.084, 0.736

30
C10H18N2
C 1.117 2.171 0.279
C -0.253 2.112 -0.414
C -1.379 1.408 0.361
C -1.495 -0.103 0.141
N -1.969 -0.386 -1.228
C -1.197 -1.513 -1.746
C 0.187 -1.194 -1.203
C -0.146 -0.822 0.248
N -0.055 -2.003 1.157
C 1.347 -1.614 1.471
C 0.960 -0.176 1.094
C 1.861 0.843 0.446
H 1.752 2.866 -0.274
H 0.974 2.609 1.272
H -0.167 1.665 -1.406
H -0.563 3.145 -0.584
H -1.269 1.612 1.430
H -2.335 1.843 0.062
H -2.161 -0.522 0.901
H -2.964 -0.554 -1.252
H -1.238 -1.544 -2.833
H -1.535 -2.486 -1.362
H 0.892 -2.022 -1.269
H 0.593 -0.345 -1.752
H -0.145 -2.894 0.680
H 1.655 -1.812 2.496
H 2.083 -2.033 0.778
H 0.485 0.266 1.973
H 2.751 1.008 1.058
H 2.211 0.477 -0.522

### C1CC[C@H]2NCC[C@]23NC[C@@H]3C1, C10H18N2

Vibrational wavenumbers, cm⁻¹: 78, 116, 195, 216, 226, 262, 319, 339, 356, 384, 433, 474, 490, 545, 580, 675, 747, 791, 816, 847, 857, 888, 892, 915, 940, 970, 976, 990, 1007, 1012, 1041, 1050, 1079, 1103, 1116, 1130, 1137, 1153, 1174, 1195, 1208, 1217, 1229, 1251, 1265, 1280, 1287, 1307, 1310, 1333, 1353, 1364, 1374, 1388, 1389, 1398, 1400, 1411, 1444, 1483, 1487, 1488, 1495, 1499, 1522, 1535, 2975, 3010, 3013, 3016, 3018, 3024, 3040, 3046, 3052, 3063, 3065, 3071, 3077, 3080, 3083, 3105, 3497, 3576
Zero-point energy: 724.0 kJ/mol
Entropy at 298.15 K (vibrations below 60 cm^-1 counted as 60): 409.7 J/(mol K)
Rotational constants (GHz): 1.336, 0.984, 0.658

30
C10H18N2
C 1.625 1.786 0.945
C 0.210 2.077 1.431
C -0.912 1.611 0.509
C -1.152 0.102 0.485
N -2.466 -0.178 -0.143
C -2.276 -1.028 -1.324
C -0.843 -0.721 -1.727
C -0.152 -0.681 -0.366
N 0.172 -2.039 0.155
C 1.551 -1.906 -0.372
C 1.363 -0.376 -0.402
C 1.956 0.303 0.820
H 1.784 2.274 -0.022
H 2.330 2.246 1.641
H 0.110 3.155 1.577
H 0.073 1.620 2.416
H -0.735 1.965 -0.512
H -1.850 2.067 0.827
H -1.120 -0.282 1.507
H -3.108 -0.590 0.516
H -2.378 -2.097 -1.098
H -3.000 -0.781 -2.099
H -0.407 -1.460 -2.399
H -0.789 0.260 -2.203
H -0.370 -2.787 -0.264
H 2.321 -2.287 0.299
H 1.692 -2.334 -1.367
H 1.697 0.125 -1.312
H 1.630 -0.228 1.719
H 3.042 0.182 0.764